Calculated proton affinities (isolated molecules, 298.15 K, ±2 kJ/mol)

COc1cncc(C(F)(F)F)c1:

ion formed	atom	proton affinity (kJ/mol)
COc1c[nH+]cc(C(F)(F)F)c1	N	909
C[OH+]c1cncc(C(F)(F)F)c1	O	727

N#Cc1ccc2ccc(Cl)cc2n1:

ion formed	atom	proton affinity (kJ/mol)
N#Cc1ccc2ccc(Cl)cc2[nH+]1	N	888
[NH+]#Cc1ccc2ccc(Cl)cc2n1	N	805

CCCc1cccc(C#N)c1:

ion formed	atom	proton affinity (kJ/mol)
CCCc1cccc(C#[NH+])c1	N	823

COCC(=O)Nc1cccc(C=O)c1:

ion formed	atom	proton affinity (kJ/mol)
COCC(=[OH+])Nc1cccc(C=O)c1	O	878
COCC(=O)Nc1cccc(C=[OH+])c1	O	857

CC(=O)NC1CCC(C(C)C)CC1:

ion formed	atom	proton affinity (kJ/mol)
CC(=[OH+])NC1CCC(C(C)C)CC1	O	916

c1cc2c(cn1)CCNC1CCCCCCC21:

ion formed	atom	proton affinity (kJ/mol)
c1cc2c(c[nH+]1)CCNC1CCCCCCC21	N	983
c1cc2c(cn1)CC[NH2+]C1CCCCCCC21	N	964